Computed enthalpies of isomers of C14H18N4S (isolated molecules, 298.15 K, ±0.3 kcal/mol)

{"isomer": "CC[C@@H]1CC[C@@H](/C=N/c2ccc3nnsc3c2)NC1", "relative_enthalpy_kcal_per_mol": 0.0}
{"isomer": "CC[C@@H]1CC[C@H](/C=N/c2ccc3nnsc3c2)NC1", "relative_enthalpy_kcal_per_mol": 1.8}
{"isomer": "CC[C@@H]1CC[C@@H](/C=N\\c2ccc3nnsc3c2)NC1", "relative_enthalpy_kcal_per_mol": 2.6}
{"isomer": "CC[C@@H]1CC[C@H](/C=N\\c2ccc3nnsc3c2)NC1", "relative_enthalpy_kcal_per_mol": 6.1}